Conformers (calculated, isolated molecules, atoms numbered as in the SMILES, hydrogens last, ±0.4 kJ/mol):

**C=C[C@H]1CC[C@@H](C#N)C[C@@H]1C(F)(F)F**

conformer	shape	ΔE (kJ/mol)
1	C1-C2-C3-C4 110°; C9-C10-C11-F12 -70°; C2 on C3 equatorial; C7 on C6 axial; C11 on C10 equatorial	0.0
2	C1-C2-C3-C4 -13°; C9-C10-C11-F12 166°; C2 on C3 equatorial; C7 on C6 axial; C11 on C10 equatorial	4.5
3	C1-C2-C3-C4 120°; C9-C10-C11-F12 -64°; C2 on C3 axial; C7 on C6 equatorial; C11 on C10 axial	8.5
4	C1-C2-C3-C4 8°; C9-C10-C11-F12 -65°; C2 on C3 axial; C7 on C6 equatorial; C11 on C10 axial	9.0
5	C1-C2-C3-C4 115°; C9-C10-C11-F12 -59°	22.6

**CC(=O)NC(=O)CCC(=O)Br**

conformer	shape	ΔE (kJ/mol)
1	C1-C2-N4-C5 178°; C2-N4-C5-O6 176°; N4-C5-C7-C8 -173°; C5-C7-C8-C9 69°; C7-C8-C9-O10 7°	0.0
2	C1-C2-N4-C5 0°; C2-N4-C5-O6 -1°; N4-C5-C7-C8 -162°; C5-C7-C8-C9 67°; C7-C8-C9-O10 5°	1.2
3	C1-C2-N4-C5 0°; C2-N4-C5-O6 0°; N4-C5-C7-C8 179°; C5-C7-C8-C9 -180°; C7-C8-C9-O10 0°	4.9
4	C1-C2-N4-C5 -180°; C2-N4-C5-O6 179°; N4-C5-C7-C8 180°; C5-C7-C8-C9 180°; C7-C8-C9-O10 -1°	5.0
5	C1-C2-N4-C5 2°; C2-N4-C5-O6 1°; N4-C5-C7-C8 -179°; C5-C7-C8-C9 -56°; C7-C8-C9-O10 142°	5.7

**O=C/C(O)=C/C(=O)CC(F)F**

conformer	shape	ΔE (kJ/mol)
1	O1-C2-C3-O4 -180°; C2-C3-O4-H13 180°; C3-C5-C6-O7 0°; C5-C6-C8-C9 -155°; C6-C8-C9-F10 70°; hydrogen bond O4-H···O7 1.70 Å	0.0
2	O1-C2-C3-O4 -180°; C2-C3-O4-H13 -180°; C3-C5-C6-O7 0°; C5-C6-C8-C9 143°; C6-C8-C9-F10 175°; hydrogen bond O4-H···O7 1.69 Å	0.1
3	O1-C2-C3-O4 0°; C2-C3-O4-H13 -180°; C3-C5-C6-O7 0°; C5-C6-C8-C9 139°; C6-C8-C9-F10 175°; hydrogen bond O4-H···O7 1.72 Å	5.9
4	O1-C2-C3-O4 178°; C2-C3-O4-H13 180°; C3-C5-C6-O7 0°; C5-C6-C8-C9 -74°; C6-C8-C9-F10 -52°; hydrogen bond O4-H···O7 1.69 Å	6.2
5	O1-C2-C3-O4 0°; C2-C3-O4-H13 180°; C3-C5-C6-O7 -1°; C5-C6-C8-C9 -65°; C6-C8-C9-F10 -50°; hydrogen bond O4-H···O7 1.72 Å	10.3

**CP(C)c1cccc([C@H](O)C[C@H](N)c2ccccc2CO)c1**

conformer	shape	ΔE (kJ/mol)
1	C1-P2-C4-C5 -101°; C7-C8-C9-O10 -141°; C8-C9-O10-H33 55°; C8-C9-C11-C12 -177°; C9-C11-C12-N13 -178°; hydrogen bond O21-H···N13 1.87 Å	0.0
2	C1-P2-C4-C5 -131°; C7-C8-C9-O10 -141°; C8-C9-O10-H33 60°; C8-C9-C11-C12 -57°; C9-C11-C12-N13 -62°	6.8
3	C1-P2-C4-C5 -52°; C7-C8-C9-O10 -113°; C8-C9-O10-H33 -56°; C8-C9-C11-C12 -55°; C9-C11-C12-N13 -64°; hydrogen bond O21-H···N13 1.93 Å	8.0
4	C1-P2-C4-C5 -22°; C7-C8-C9-O10 170°; C8-C9-O10-H33 -87°; C8-C9-C11-C12 67°; C9-C11-C12-N13 58°; hydrogen bond O10-H···N13 1.95 Å	10.0
5	C1-P2-C4-C5 60°; C7-C8-C9-O10 44°; C8-C9-O10-H33 47°; C8-C9-C11-C12 -72°; C9-C11-C12-N13 -162°	12.2

**CP(C)c1cccc([C@H](O)C[C@@H](N)c2ccccc2CO)c1**

conformer	shape	ΔE (kJ/mol)
1	C1-P2-C4-C5 -125°; C7-C8-C9-O10 21°; C8-C9-O10-H33 -90°; C8-C9-C11-C12 63°; C9-C11-C12-N13 68°; hydrogen bond O10-H···N13 1.93 Å	0.0
2	C1-P2-C4-C5 -89°; C7-C8-C9-O10 -129°; C8-C9-O10-H33 55°; C8-C9-C11-C12 -60°; C9-C11-C12-N13 -174°; hydrogen bond O21-H···N13 1.87 Å	2.9
3	C1-P2-C4-C5 -95°; C7-C8-C9-O10 -154°; C8-C9-O10-H33 169°; C8-C9-C11-C12 55°; C9-C11-C12-N13 68°; hydrogen bond N13-H···O10 2.19 Å; hydrogen bond O21-H···N13 1.89 Å	3.0
4	C1-P2-C4-C5 -134°; C7-C8-C9-O10 -137°; C8-C9-O10-H33 52°; C8-C9-C11-C12 -60°; C9-C11-C12-N13 81°; hydrogen bond O21-H···N13 1.92 Å	4.8
5	C1-P2-C4-C5 -50°; C7-C8-C9-O10 14°; C8-C9-O10-H33 -64°; C8-C9-C11-C12 77°; C9-C11-C12-N13 174°; hydrogen bond O10-H···O21 1.90 Å	7.7

**COC[C@](N)(O)C1CCC1**

conformer	shape	ΔE (kJ/mol)
1	C1-O2-C3-C4 -177°; O2-C3-C4-N5 169°; C3-C4-N5-H16 -71°; C3-C4-O6-H18 -39°; C3-C4-C7-C8 177°; hydrogen bond O6-H···O2 2.12 Å	0.0
2	C1-O2-C3-C4 177°; O2-C3-C4-N5 66°; C3-C4-N5-H16 -55°; C3-C4-O6-H18 45°; C3-C4-C7-C8 71°; hydrogen bond O6-H···O2 2.21 Å	1.6
3	C1-O2-C3-C4 -178°; O2-C3-C4-N5 172°; C3-C4-N5-H16 179°; C3-C4-O6-H18 -45°; C3-C4-C7-C8 -65°; hydrogen bond O6-H···O2 2.18 Å	2.2
4	C1-O2-C3-C4 -175°; O2-C3-C4-N5 166°; C3-C4-N5-H16 -71°; C3-C4-O6-H18 -37°; C3-C4-C7-C8 73°; hydrogen bond O6-H···O2 2.10 Å	7.5
5	C1-O2-C3-C4 -177°; O2-C3-C4-N5 166°; C3-C4-N5-H16 175°; C3-C4-O6-H18 -42°; C3-C4-C7-C8 -47°; hydrogen bond O6-H···O2 2.14 Å	9.2